## Reaction enthalpies from bond strengths, calculated (isolated molecules, 298.15 K, bond dissociation enthalpies in kJ/mol, ±3 kJ/mol)

CC(=O)CC(=O)Nc1cccc(OC(C)=O)c1 + hydrogen bromide, Br -> CC(=O)CC(=O)Nc1cccc(Br)c1 + acetic acid, CC(=O)O; broken C-O in CC(=O)CC(=O)Nc1cccc(OC(C)=O)c1 418.0, Br-H in hydrogen bromide, Br 364.7; formed C-Br in CC(=O)CC(=O)Nc1cccc(Br)c1 342.9, O-H in acetic acid, CC(=O)O 457.3; ΔH 782.7 - 800.2 = -17.5 kJ/mol